Calculated heats of reaction (isolated molecules, 298.15 K, from a machine-learned potential, ±0.03 eV)

reaction,heat of reaction (eV)
CC1NC(=O)NC1=O + chlorine (ClCl) ⇌ O=C1NC(=O)C(CCl)N1 + hydrogen chloride (Cl),-1.177
CC(C)c1cc(Cc2ccccc2)n[nH]1 + nitric acid (O[N+](=O)[O-]) ⇌ CC(C)c1cc(Cc2ccc([N+](=O)[O-])cc2)n[nH]1 + water (O),-1.367
COc1cnncn1 + nitric acid (O[N+](=O)[O-]) ⇌ COc1ncnnc1[N+](=O)[O-] + water (O),-0.889
N#Cc1cccc(Cc2ccccc2)c1 + chlorine (ClCl) ⇌ N#Cc1ccc(Cl)c(Cc2ccccc2)c1 + hydrogen chloride (Cl),-1.283
C#CC1(F)CCNC1 + methane (C) ⇌ acetylene (C#C) + CC1(F)CCNC1,0.123
CC(C)C(CCN)C(=O)O + methane (C) ⇌ isobutane (CC(C)C) + NCCCC(=O)O,0.082
CC=CCOS(=O)(=O)O + hydrogen chloride (Cl) ⇌ CC(Cl)CCOS(=O)(=O)O,-0.700
CC(CO)CCS(C)(=O)=O + chlorine (ClCl) ⇌ CC(CO)CC(Cl)S(C)(=O)=O + hydrogen chloride (Cl),-1.119
C=CC(=O)OC[Si](C)(C)C + chlorine (ClCl) ⇌ C=CC(=O)OC(Cl)[Si](C)(C)C + hydrogen chloride (Cl),-1.323
C#Cc1csc(C=C)n1 + hydrogen chloride (Cl) ⇌ C#Cc1csc(CCCl)n1,-0.548
CC(=O)CNC(Oc1ccccc1)C(=O)O + methanol (CO) ⇌ COC(C)(O)CNC(Oc1ccccc1)C(=O)O,-0.394
CSCC(=O)C(=O)Cc1ccc(C(F)(F)F)cc1 + methanol (CO) ⇌ COC(O)(CSC)C(=O)Cc1ccc(C(F)(F)F)cc1,-0.427